## Enthalpies of isomers, computed (isolated molecules, 298.15 K)

### C10H11F (±0.009 eV)

| isomer | ΔH relative to the lowest isomer listed (eV) |
| --- | --- |
| Cc1ccc(/C=C\CF)cc1 | 0.084 |
| Cc1ccc(/C=C/CF)cc1 | 0.000 |

### C6H4F3NO3S (±0.03 eV)

| isomer | ΔH relative to the lowest isomer listed (eV) |
| --- | --- |
| CSc1oc(C(F)(F)F)cc1[N+](=O)[O-] | 2.248 |
| O=C(O)N(OC(F)(F)F)c1cccs1 | 0.000 |